Proton affinities (computed, isolated molecules, 298.15 K, ±0.4 kcal/mol)

**CC(C)C(C)C#N**

ion formed: atom, proton affinity (kcal/mol)
- CC(C)C(C)C#[NH+]: N, 193.9

**CC(C)CC(C#N)c1ccccc1**

- CC(C)CC(C#[NH+])c1ccccc1: N, 196.4

**CC(C)CCC#N**

- CC(C)CCC#[NH+]: N, 192.1

**CC(Cl)C#N**

- CC(Cl)C#[NH+]: N, 182.6

**CC(S)C#N**

- CC(S)C#[NH+]: N, 188.4
- CC([SH2+])C#N: S, 175.0

**CC([SiH3])C#N**

- CC([SiH3])C#[NH+]: N, 194.1

**CCC(C#N)c1cccs1**

- CCC(C#[NH+])c1cccs1: N, 193.6

**CCC([SiH3])C#N**

- CCC([SiH3])C#[NH+]: N, 195.3